Conformers (calculated, isolated molecules, atoms numbered as in the SMILES, hydrogens last, machine-learned potential, ±0.004 eV)

C=CCNC(=O)NCC(C)(C)C

conformer	shape	ΔE (eV)
1	C1-C2-C3-N4 129°; C2-C3-N4-C5 -81°; C3-N4-C5-O6 -160°; N4-C5-N7-C8 171°; C5-N7-C8-C9 -97°	0.000
2	C1-C2-C3-N4 -3°; C2-C3-N4-C5 -87°; C3-N4-C5-O6 -159°; N4-C5-N7-C8 173°; C5-N7-C8-C9 107°	0.013
3	C1-C2-C3-N4 -121°; C2-C3-N4-C5 -165°; C3-N4-C5-O6 12°; N4-C5-N7-C8 -171°; C5-N7-C8-C9 94°	0.018
4	C1-C2-C3-N4 -121°; C2-C3-N4-C5 -164°; C3-N4-C5-O6 12°; N4-C5-N7-C8 -173°; C5-N7-C8-C9 -106°	0.024
5	C1-C2-C3-N4 -8°; C2-C3-N4-C5 159°; C3-N4-C5-O6 -12°; N4-C5-N7-C8 171°; C5-N7-C8-C9 108°	0.044

N#Cc1ccc(O)c(B(O)O)c1

conformer	shape	ΔE (eV)
1	C5-C6-O7-H15 -180°; C6-C8-B9-O10 -1°; C8-B9-O10-H16 180°; C8-B9-O11-H17 0°; hydrogen bond O7-H···O10 1.81 Å	0.000
2	C5-C6-O7-H15 -180°; C6-C8-B9-O10 180°; C8-B9-O10-H16 180°; C8-B9-O11-H17 180°; hydrogen bond O7-H···O11 1.85 Å	0.091
3	C5-C6-O7-H15 -1°; C6-C8-B9-O10 143°; C8-B9-O10-H16 -7°; C8-B9-O11-H17 -179°	0.314

CC(=O)N[C@H](F)CC(=O)O

conformer	shape	ΔE (eV)
1	C1-C2-N4-C5 171°; C2-N4-C5-F6 -90°; N4-C5-C7-C8 57°; C5-C7-C8-O9 -34°; C7-C8-O10-H18 178°; hydrogen bond N4-H···O9 2.10 Å	0.000
2	C1-C2-N4-C5 173°; C2-N4-C5-F6 -95°; N4-C5-C7-C8 55°; C5-C7-C8-O9 -28°; C7-C8-O10-H18 177°; hydrogen bond N4-H···O9 2.10 Å	0.001
3	C1-C2-N4-C5 173°; C2-N4-C5-F6 -93°; N4-C5-C7-C8 68°; C5-C7-C8-O9 131°; C7-C8-O10-H18 -180°	0.093
4	C1-C2-N4-C5 -14°; C2-N4-C5-F6 -76°; N4-C5-C7-C8 58°; C5-C7-C8-O9 -37°; C7-C8-O10-H18 178°; hydrogen bond N4-H···O9 2.11 Å	0.114
5	C1-C2-N4-C5 -13°; C2-N4-C5-F6 -87°; N4-C5-C7-C8 -73°; C5-C7-C8-O9 -25°; C7-C8-O10-H18 178°	0.125

CO[C@H]1NC[C@@]2(F)CC[C@H](SC)[C@@H]12

conformer	shape	ΔE (eV)
1	C1-O2-C3-N4 67°; C9-C10-S11-C12 175°	0.000
2	C1-O2-C3-N4 67°; C9-C10-S11-C12 71°	0.014
3	C1-O2-C3-N4 67°; C9-C10-S11-C12 -57°	0.027
4	C1-O2-C3-N4 157°; C9-C10-S11-C12 72°	0.074
5	C1-O2-C3-N4 158°; C9-C10-S11-C12 -55°	0.081

CN(C#N)c1cnsn1

conformer	shape	ΔE (eV)
1	C1-N2-C5-C6 -178°	0.000
2	C1-N2-C5-C6 0°	0.136

N#Cc1ccc([C@H]2[C@@H]3[C@@H](CO)[C@H]23)cc1

conformer	shape	ΔE (eV)
1	C5-C6-C7-C8 -126°; C8-C9-C10-O11 156°; C9-C10-O11-H22 -55°	0.000
2	C5-C6-C7-C8 56°; C8-C9-C10-O11 35°; C9-C10-O11-H22 180°	0.023
3	C5-C6-C7-C8 -125°; C8-C9-C10-O11 152°; C9-C10-O11-H22 171°	0.025
4	C5-C6-C7-C8 -125°; C8-C9-C10-O11 147°; C9-C10-O11-H22 63°	0.027
5	C5-C6-C7-C8 -122°; C8-C9-C10-O11 39°; C9-C10-O11-H22 -71°	0.033